Computed bonds broken and formed (gas phase, 298.15 K, bond dissociation enthalpies in kJ/mol, ±1.8 kJ/mol)

Brc1ccsc1 + O -> Oc1ccsc1 + Br: ΔH 16.3 kJ/mol
  broken: C-Br in Brc1ccsc1 349.0, O-H in O 496.4
  formed: C-O in Oc1ccsc1 464.4, Br-H in Br 364.7